## Tautomers (calculated, gas phase, 298.15 K, ±0.016 to 0.04 eV)

tautomer A	tautomer B	ΔH (A to B) (eV)	ΔG (A to B) (eV)
CC=CC(O)=c1cc2c(c(S(N)(=O)=O)c1)=CC2CCO	C=CCC(=O)c1cc2c(c(S(N)(=O)=O)c1)CC2CCO	-1.143	-1.117
CC=CC(=O)C1C=C2C(=CC2CCO)C(S(N)(=O)=O)=C1	C=CCC(=O)c1cc2c(c(S(N)(=O)=O)c1)CC2CCO	-1.327	-1.309
C=CCC(=O)C1C=C2C(=CC2CCO)C(S(N)(=O)=O)=C1	C=CCC(=O)c1cc2c(c(S(N)(=O)=O)c1)CC2CCO	-1.457	-1.453
C=CC=C(O)c1cc2c(c(S(N)(=O)=O)c1)CC2CCO	C=CCC(=O)c1cc2c(c(S(N)(=O)=O)c1)CC2CCO	-0.269	-0.263
COC(O)=CC=CCl	COC(=O)CC=CCl	-0.812	-0.831
CN1CCC(Br)C=C1O	CN1CCC(Br)CC1=O	-0.870	-0.874
C=Cc1cc(C(=O)OC)nc(=N)[nH]1	C=Cc1cc(C(=O)OC)nc(N)n1	-0.766	-0.753
C=Cc1cc(C(=O)OC)[nH]c(=N)n1	C=Cc1cc(C(=O)OC)nc(N)n1	-0.642	-0.631
C=C(O)OB(O[Si](C)(C)CC(=O)O)C1CCC2CCCC21	CC(=O)OB(O[Si](C)(C)CC(=O)O)C1CCC2CCCC21	-1.263	-1.208
C=C(O)OB(O[Si](C)(C)C=C(O)O)C1CCC2CCCC21	CC(=O)OB(O[Si](C)(C)CC(=O)O)C1CCC2CCCC21	-2.219	-2.167
CC(=O)OB(O[Si](C)(C)C=C(O)O)C1CCC2CCCC21	CC(=O)OB(O[Si](C)(C)CC(=O)O)C1CCC2CCCC21	-1.261	-1.185
C=CCC(N=O)C(N)=O	C=CCC(=NO)C(N)=O	-0.816	-0.807
C=CCC(N=O)C(=N)O	C=CCC(=NO)C(N)=O	-1.374	-1.375
C=CCC(=NO)C(=N)O	C=CCC(=NO)C(N)=O	-0.506	-0.538
OC(c1ncon1)c1cccc2n[nH]nc12	OC(c1ncon1)c1cccc2nn[nH]c12	-0.095	-0.096
OC(c1ncon1)c1cccc2[nH]nnc12	OC(c1ncon1)c1cccc2nn[nH]c12	-0.089	-0.089
COC=C(O)OCN(C)C	COCC(=O)OCN(C)C	-1.168	-1.198
CC(C)(C)c1cc(C(O)=Nc2ccc3c(c2)CCNC3)cnc1Cl	CC(C)(C)c1cc(C(=O)Nc2ccc3c(c2)CCNC3)cnc1Cl	-0.428	-0.424
OC(=Cc1ccco1)SCC1CO1	O=C(Cc1ccco1)SCC1CO1	-0.462	-0.495
O=C(O)C1C=NC([N+](=O)[O-])=N1	O=C(O)c1c[nH]c([N+](=O)[O-])n1	-1.150	-1.122
O=[N+]([O-])C1=NC(=C(O)O)C=N1	O=C(O)c1c[nH]c([N+](=O)[O-])n1	-1.031	-1.029
O=C(O)c1cnc([N+](=O)[O-])[nH]1	O=C(O)c1c[nH]c([N+](=O)[O-])n1	0.030	0.039